## Calculated proton affinities (isolated molecules, 298.15 K, ±0.6 kcal/mol)

### C#Cc1cccc2ncc(CN)c(B(O)O)c12

ion formed	atom	proton affinity (kcal/mol)
C#Cc1cccc2[nH+]cc(CN)c(B(O)O)c12	N	227.8
C#Cc1cccc2ncc(C[NH3+])c(B(O)O)c12	N	227.0

### CC=CC(=O)CN(C)C

ion formed	atom	proton affinity (kcal/mol)
CC=CC(=O)C[NH+](C)C	N	233.7